Relaxed molecules, computed positions (Å). Atoms in the order of the SMILES, hydrogens last

atom x y z
C1 -1.973 0.324 -1.064
P2 -0.351 1.145 -0.905
C3 0.318 0.889 -2.585
N4 0.572 -0.002 0.037
C5 1.051 0.458 1.324
C6 0.067 0.176 2.438
O7 -1.049 -0.240 2.295
O8 0.604 0.478 3.634
C9 0.611 -1.340 -0.237
O10 0.175 -1.876 -1.230
O11 1.231 -2.040 0.746
H12 -2.607 0.968 -1.676
H13 -2.420 0.237 -0.075
H14 -1.894 -0.658 -1.525
H15 0.232 -0.144 -2.910
H16 1.359 1.205 -2.613
H17 -0.248 1.535 -3.258
H18 2.006 0.005 1.579
H19 1.192 1.536 1.277
H20 -0.078 0.300 4.294
H21 1.200 -2.958 0.453

Bonds of each atom but hydrogen, with their lengths:
C1: P2 1.825, H12 1.091, H13 1.089, H14 1.088
P2: C1 1.825, C3 1.826, N4 1.748
C3: P2 1.826, H15 1.086, H16 1.088, H17 1.091
N4: P2 1.748, C5 1.448, C9 1.366
C5: N4 1.448, C6 1.513, H18 1.087, H19 1.088
C6: C5 1.513, O7 1.200, O8 1.345
O7: C6 1.200
O8: C6 1.345, H20 0.966
C9: N4 1.366, O10 1.210, O11 1.357
O10: C9 1.210
O11: C9 1.357, H21 0.964

Double bonds: C6=O7, C9=O10

SMILES: CP(C)N(CC(=O)O)C(=O)O


atom x y z
C1 1.086 1.116 3.420
S2 0.973 1.753 1.744
C3 1.327 0.265 0.866
O4 1.585 -0.781 1.410
C5 1.236 0.418 -0.641
C6 -0.058 -0.164 -1.146
C7 -1.055 0.648 -1.673
C8 -2.238 0.066 -2.116
N9 -2.486 -1.244 -2.063
C10 -1.523 -2.015 -1.547
C11 -0.307 -1.532 -1.081
H12 0.343 0.340 3.572
H13 0.897 1.954 4.087
H14 2.077 0.712 3.595
H15 2.085 -0.119 -1.066
H16 1.309 1.468 -0.918
H17 -0.918 1.718 -1.743
H18 -3.023 0.682 -2.533
H19 -1.737 -3.075 -1.507
H20 0.426 -2.207 -0.664

Bonds of each atom but hydrogen, with their lengths:
C1: S2 1.797, H12 1.085, H13 1.088, H14 1.084
S2: C1 1.797, C3 1.764
C3: S2 1.764, O4 1.207, C5 1.517
O4: C3 1.207
C5: C3 1.517, C6 1.506, H15 1.091, H16 1.088
C6: C5 1.506, C7 1.390, C11 1.392
C7: C6 1.390, C8 1.391, H17 1.081
C8: C7 1.391, N9 1.334, H18 1.081
N9: C8 1.334, C10 1.337
C10: N9 1.337, C11 1.389, H19 1.082
C11: C6 1.392, C10 1.389, H20 1.080

Double bond: C3=O4
Aromatic bonds: C6:C7, C6:C11, C7:C8, C8:N9, N9:C10, C10:C11

SMILES: CSC(=O)Cc1ccncc1


atom x y z
O1 -4.219 1.019 -0.321
C2 -3.846 0.717 -1.423
C3 -2.524 0.047 -1.710
O4 -1.783 -0.181 -0.529
C5 -1.191 0.924 -0.023
O6 -1.209 1.994 -0.569
C7 -0.469 0.606 1.261
C8 0.880 -0.001 0.962
C9 1.943 0.815 0.573
C10 3.183 0.271 0.265
C11 3.340 -1.101 0.351
F12 4.538 -1.635 0.057
C13 2.311 -1.941 0.729
C14 1.075 -1.378 1.033
H15 -4.465 0.905 -2.317
H16 -2.710 -0.930 -2.157
H17 -1.966 0.662 -2.418
H18 -1.074 -0.083 1.845
H19 -0.358 1.539 1.808
H20 1.797 1.885 0.507
H21 4.016 0.889 -0.033
H22 2.478 -3.005 0.784
H23 0.256 -2.020 1.325

Bonds of each atom but hydrogen, with their lengths:
O1: C2 1.202
C2: O1 1.202, C3 1.510, H15 1.104
C3: C2 1.510, O4 1.413, H16 1.090, H17 1.091
O4: C3 1.413, C5 1.352
C5: O4 1.352, O6 1.201, C7 1.507
O6: C5 1.201
C7: C5 1.507, C8 1.509, H18 1.087, H19 1.087
C8: C7 1.509, C9 1.395, C14 1.393
C9: C8 1.395, C10 1.389, H20 1.082
C10: C9 1.389, C11 1.384, H21 1.079
C11: C10 1.384, F12 1.344, C13 1.381
F12: C11 1.344
C13: C11 1.381, C14 1.392, H22 1.078
C14: C8 1.393, C13 1.392, H23 1.081

Double bonds: O1=C2, C5=O6
Aromatic bonds: C8:C9, C8:C14, C9:C10, C10:C11, C11:C13, C13:C14

SMILES: O=CCOC(=O)Cc1ccc(F)cc1


atom x y z
C1 5.020 2.700 1.154
C2 3.901 1.972 1.014
C3 3.571 0.854 1.961
C4 2.978 2.263 -0.073
C5 1.826 1.605 -0.314
C6 0.950 1.944 -1.411
C7 -0.226 1.346 -1.709
C8 -0.833 0.252 -0.988
C9 -2.015 -0.283 -1.351
C10 -2.715 -1.386 -0.695
C11 -2.178 -2.099 0.385
C12 -2.889 -3.132 0.977
C13 -4.153 -3.479 0.504
C14 -4.696 -2.786 -0.571
C15 -3.983 -1.751 -1.162
H16 5.722 2.507 1.952
H17 5.250 3.504 0.467
H18 3.485 -0.094 1.429
H19 4.344 0.755 2.720
H20 2.619 1.035 2.461
H21 3.257 3.080 -0.732
H22 1.539 0.791 0.339
H23 1.279 2.759 -2.046
H24 -0.778 1.711 -2.568
H25 -0.312 -0.140 -0.124
H26 -2.518 0.138 -2.217
H27 -1.197 -1.849 0.763
H28 -2.457 -3.670 1.809
H29 -4.704 -4.285 0.968
H30 -5.674 -3.049 -0.948
H31 -4.409 -1.212 -1.998

Bonds of each atom but hydrogen, with their lengths:
C1: C2 1.342, H16 1.080, H17 1.082
C2: C1 1.342, C3 1.502, C4 1.455
C3: C2 1.502, H18 1.090, H19 1.088, H20 1.090
C4: C2 1.455, C5 1.348, H21 1.086
C5: C4 1.348, C6 1.444, H22 1.082
C6: C5 1.444, C7 1.353, H23 1.084
C7: C6 1.353, C8 1.444, H24 1.084
C8: C7 1.444, C9 1.347, H25 1.082
C9: C8 1.347, C10 1.462, H26 1.086
C10: C9 1.462, C11 1.401, C15 1.400
C11: C10 1.401, C12 1.387, H27 1.081
C12: C11 1.387, C13 1.393, H28 1.081
C13: C12 1.393, C14 1.390, H29 1.081
C14: C13 1.390, C15 1.389, H30 1.081
C15: C10 1.400, C14 1.389, H31 1.082

Double bonds: C1=C2, C4=C5, C6=C7, C8=C9
Aromatic bonds: C10:C11, C10:C15, C11:C12, C12:C13, C13:C14, C14:C15

SMILES: C=C(C)/C=C/C=C\C=C\c1ccccc1


atom x y z
C1 -0.697 -2.941 3.005
C2 -0.478 -1.663 2.341
C3 -0.295 -0.608 1.778
C4 -0.087 0.643 1.143
C5 0.197 0.789 -0.165
C6 0.389 2.120 -0.721
N7 0.692 2.454 -1.918
C8 0.905 1.382 -2.890
C9 -0.336 0.678 -3.233
N10 -1.318 0.121 -3.483
H11 0.206 -3.548 2.970
H12 -0.971 -2.791 4.048
H13 -1.497 -3.492 2.514
H14 -0.171 1.530 1.764
H15 0.269 -0.087 -0.796
H16 0.258 2.943 -0.022
H17 1.629 0.646 -2.534
H18 1.304 1.824 -3.801

Bonds of each atom but hydrogen, with their lengths:
C1: C2 1.457, H11 1.089, H12 1.089, H13 1.088
C2: C1 1.457, C3 1.210
C3: C2 1.210, C4 1.418
C4: C3 1.418, C5 1.346, H14 1.086
C5: C4 1.346, C6 1.455, H15 1.082
C6: C5 1.455, N7 1.279, H16 1.088
N7: C6 1.279, C8 1.463
C8: N7 1.463, C9 1.467, H17 1.092, H18 1.088
C9: C8 1.467, N10 1.156
N10: C9 1.156

Double bonds: C4=C5, C6=N7
Triple bonds: C2#C3, C9#N10

SMILES: CC#C/C=C/C=N\CC#N


atom x y z
C1 -3.775 1.104 0.862
C2 -3.191 2.190 -0.029
C3 -1.672 2.241 0.037
C4 -1.033 1.013 -0.565
O5 -1.510 0.321 -1.415
O6 0.190 0.827 -0.001
N7 0.925 -0.226 -0.628
C8 1.858 -0.563 0.188
N9 2.827 -1.446 -0.175
C10 2.677 -2.112 -1.453
C11 3.447 -2.225 0.876
H12 -3.475 1.250 1.901
H13 -4.863 1.110 0.825
H14 -3.435 0.119 0.544
H15 -3.491 2.022 -1.063
H16 -3.582 3.165 0.268
H17 -1.289 3.094 -0.528
H18 -1.321 2.360 1.062
H19 1.935 -0.140 1.185
H20 3.618 -2.597 -1.703
H21 2.428 -1.378 -2.213
H22 1.880 -2.859 -1.428
H23 2.860 -3.112 1.133
H24 4.435 -2.545 0.552
H25 3.559 -1.613 1.768

Bonds of each atom but hydrogen, with their lengths:
C1: C2 1.521, H12 1.091, H13 1.089, H14 1.089
C2: C1 1.521, C3 1.521, H15 1.090, H16 1.092
C3: C2 1.521, C4 1.510, H17 1.092, H18 1.090
C4: C3 1.510, O5 1.195, O6 1.360
O5: C4 1.195
O6: C4 1.360, N7 1.429
N7: O6 1.429, C8 1.284
C8: N7 1.284, N9 1.360, H19 1.086
N9: C8 1.360, C10 1.449, C11 1.448
C10: N9 1.449, H20 1.088, H21 1.086, H22 1.093
C11: N9 1.448, H23 1.094, H24 1.088, H25 1.088

Double bonds: C4=O5, N7=C8

SMILES: CCCC(=O)O/N=C/N(C)C